A molecule relaxed and distorted, computed positions (Å). Atoms in the order of the SMILES, hydrogens last

**C=CCCC[C@@H](Cl)C1CCC1**

Relaxed:
atom x y z
C1 -0.636 -1.673 -4.725
C2 0.353 -1.444 -3.862
C3 0.344 -0.364 -2.828
C4 0.416 -0.922 -1.407
C5 0.436 0.183 -0.363
C6 0.454 -0.310 1.072
Cl7 1.974 -1.226 1.397
C8 0.340 0.807 2.076
C9 -1.012 1.558 2.143
C10 -0.840 1.624 3.676
C11 0.169 0.459 3.568
H12 -1.524 -1.054 -4.733
H13 -0.584 -2.477 -5.444
H14 1.229 -2.086 -3.881
H15 -0.557 0.243 -2.945
H16 1.199 0.300 -2.986
H17 1.309 -1.540 -1.301
H18 -0.443 -1.576 -1.235
H19 1.298 0.836 -0.520
H20 -0.459 0.804 -0.474
H21 -0.346 -1.034 1.234
H22 1.164 1.510 1.936
H23 -1.108 2.491 1.592
H24 -1.834 0.894 1.867
H25 -1.724 1.476 4.291
H26 -0.348 2.547 3.977
H27 -0.325 -0.507 3.680
H28 1.054 0.481 4.198

4.474 eV higher:
atom x y z
C1 -0.596 -1.697 -4.793
C2 0.357 -1.457 -3.833
C3 0.351 -0.280 -2.775
C4 0.525 -0.891 -1.482
C5 0.400 0.133 -0.345
C6 0.478 -0.201 1.063
Cl7 2.074 -1.220 1.535
C8 0.301 0.815 2.009
C9 -1.036 1.543 2.066
C10 -0.897 1.752 3.700
C11 0.246 0.502 3.652
H12 -1.523 -1.027 -4.825
H13 -0.562 -2.589 -5.352
H14 1.323 -2.101 -3.863
H15 -0.561 0.270 -2.901
H16 1.158 0.317 -2.893
H17 1.275 -1.454 -1.302
H18 -0.452 -1.543 -1.161
H19 1.338 0.882 -0.555
H20 -0.458 0.846 -0.525
H21 -0.239 -1.084 1.265
H22 1.156 1.435 1.883
H23 -1.078 2.500 1.628
H24 -1.879 0.913 2.034
H25 -1.645 1.503 4.266
H26 -0.298 2.519 3.927
H27 -0.301 -0.472 3.608
H28 0.985 0.594 4.177